Conformers of O=C1OC[C@H](B(O)O)[C@H]1c1ccc(Cl)cc1, calculated (gas phase, atoms numbered as in the SMILES, hydrogens last, ±0.4 kJ/mol):

conformer,shape,ΔE (kJ/mol)
1,C4-C5-B6-O7 10°; C5-B6-O7-H20 180°; C5-B6-O8-H21 2°; C5-C9-C10-C11 71°,0.00
2,C4-C5-B6-O7 -160°; C5-B6-O7-H20 0°; C5-B6-O8-H21 179°; C5-C9-C10-C11 -172°,3.99
3,C4-C5-B6-O7 105°; C5-B6-O7-H20 -179°; C5-B6-O8-H21 -3°; C5-C9-C10-C11 -6°,11.41
4,C4-C5-B6-O7 124°; C5-B6-O7-H20 179°; C5-B6-O8-H21 -179°; C5-C9-C10-C11 177°,15.00